Effects of one substituent, calculated (isolated molecules, 298.15 K, machine-learned potential, ±2 kJ/mol)

**Bond dissociation enthalpy**

substituent,molecule,product,bond dissociation enthalpy (kJ/mol)
carboxy,O=C(O)c1ccc(-c2cccs2)[nH]1,O=C(O)c1c[c]c(-c2cccs2)[nH]1 + [H],501
2-furyl,c1coc(-c2ccc(-c3cccs3)[nH]2)c1,[c]1cc(-c2ccco2)[nH]c1-c1cccs1 + [H],501
methylthio,CSc1ccc(-c2cccs2)[nH]1,CSc1c[c]c(-c2cccs2)[nH]1 + [H],499
vinyl,C=Cc1ccc(-c2cccs2)[nH]1,C=Cc1c[c]c(-c2cccs2)[nH]1 + [H],500
methoxy,COc1ccc(-c2cccs2)[nH]1,COc1c[c]c(-c2cccs2)[nH]1 + [H],499

substituent,molecule,product,bond dissociation enthalpy (kJ/mol)
methoxy,COC(CO)CC(C)=O,CO[C](CO)CC(C)=O + [H],387
H,CC(=O)CCCO,CC(=O)C[CH]CO + [H],415
nitro,CC(=O)CC(CO)[N+](=O)[O-],CC(=O)C[C](CO)[N+](=O)[O-] + [H],403
acetamido,CC(=O)CC(CO)NC(C)=O,CC(=O)C[C](CO)NC(C)=O + [H],381
2-oxopropyl,CC(=O)CC(CO)CC(C)=O,CC(=O)C[C](CO)CC(C)=O + [H],398

**Hydrogenation of the C=O bond with [H][H]**

substituent,molecule,product,reaction enthalpy (kJ/mol)
tert-butyl,CC(C)(C)c1cccc(C(=O)C[N+](=O)[O-])c1,CC(C)(C)c1cccc(C(O)C[N+](=O)[O-])c1,-74
acetamido,CC(=O)Nc1cccc(C(=O)C[N+](=O)[O-])c1,CC(=O)Nc1cccc(C(O)C[N+](=O)[O-])c1,-74
chloro,O=C(C[N+](=O)[O-])c1cccc(Cl)c1,O=[N+]([O-])CC(O)c1cccc(Cl)c1,-79
ethynyl,C#Cc1cccc(C(=O)C[N+](=O)[O-])c1,C#Cc1cccc(C(O)C[N+](=O)[O-])c1,-77
carbamoyl,NC(=O)c1cccc(C(=O)C[N+](=O)[O-])c1,NC(=O)c1cccc(C(O)C[N+](=O)[O-])c1,-75